## Calculated acidities (gas phase, 298.15 K, ±0.5 kcal/mol)

### O=CCc1cnc[nH]1

ion formed	atom	deprotonation enthalpy (kcal/mol)
O=C[CH-]c1cnc[nH]1	C	338.4
O=CCc1cnc[n-]1	N	341.9

### O=CCc1nnc[nH]1

ion formed	atom	deprotonation enthalpy (kcal/mol)
O=C[CH-]c1nnc[nH]1	C	332.5
O=CCc1nnc[n-]1	N	333.1

### O=CN(B(O)O)C(C=Nc1onc2c1NCCCC2)c1nnon1

ion formed	atom	deprotonation enthalpy (kcal/mol)
O=CN(B([O-])O)C(C=Nc1onc2c1NCCCC2)c1nnon1	O	332.1
O=CN(B(O)O)C(C=Nc1onc2c1[N-]CCCC2)c1nnon1	N	345.3

### O=CN(C(=O)C(Nc1cc[nH]n1)c1ccccn1)c1cnncn1

ion formed	atom	deprotonation enthalpy (kcal/mol)
O=CN(C(=O)[C-](Nc1cc[nH]n1)c1ccccn1)c1cnncn1	C	329.7
O=CN(C(=O)C(Nc1cc[n-]n1)c1ccccn1)c1cnncn1	N	337.6
O=CN(C(=O)C([N-]c1cc[nH]n1)c1ccccn1)c1cnncn1	N	346.5

### O=CN(O)c1cnon1

ion formed	atom	deprotonation enthalpy (kcal/mol)
O=CN([O-])c1cnon1	O	336.2

### O=CN(O)c1nccs1

ion formed	atom	deprotonation enthalpy (kcal/mol)
O=CN([O-])c1nccs1	O	340.2

### O=CN1CCCNC1

ion formed	atom	deprotonation enthalpy (kcal/mol)
O=CN1CCC[N-]C1	N	375.7